## Conformers (computed, isolated molecules, atoms numbered as in the SMILES, hydrogens last, ±0.4 kJ/mol)

### O=C(N[C@H]1CNc2ccccc21)c1ccccc1

| conformer | shape | energy above the lowest (kJ/mol) |
| --- | --- | --- |
| 1 | O1-C2-N3-C4 3°; C2-N3-C4-C5 76°; O1-C2-C13-C14 -19° | 0.00 |
| 2 | O1-C2-N3-C4 -8°; C2-N3-C4-C5 163°; O1-C2-C13-C14 -160° | 2.36 |
| 3 | O1-C2-N3-C4 3°; C2-N3-C4-C5 72°; O1-C2-C13-C14 -23° | 3.31 |
| 4 | O1-C2-N3-C4 -10°; C2-N3-C4-C5 158°; O1-C2-C13-C14 154° | 4.22 |
| 5 | O1-C2-N3-C4 0°; C2-N3-C4-C5 77°; O1-C2-C13-C14 17° | 4.51 |

### O=C(N[C@H]1CNc2ccsc21)[C@H]1CCCCS1

| conformer | shape | energy above the lowest (kJ/mol) |
| --- | --- | --- |
| 1 | O1-C2-N3-C4 8°; C2-N3-C4-C5 -49°; O1-C2-C12-C13 33°; C2 on C12 axial | 0.00 |
| 2 | O1-C2-N3-C4 1°; C2-N3-C4-C5 76°; O1-C2-C12-C13 13°; C2 on C12 equatorial | 4.38 |
| 3 | O1-C2-N3-C4 -10°; C2-N3-C4-C5 173°; O1-C2-C12-C13 84°; C2 on C12 equatorial | 5.59 |
| 4 | O1-C2-N3-C4 1°; C2-N3-C4-C5 75°; O1-C2-C12-C13 94°; C2 on C12 equatorial | 5.72 |
| 5 | O1-C2-N3-C4 1°; C2-N3-C4-C5 79°; O1-C2-C12-C13 82° | 19.91 |

### O=C(N[C@H]1CNc2ccsc2C1)c1cc2cccnc2cn1

| conformer | shape | energy above the lowest (kJ/mol) |
| --- | --- | --- |
| 1 | O1-C2-N3-C4 -4°; C2-N3-C4-C5 160°; O1-C2-C13-C14 -1° | 0.00 |
| 2 | O1-C2-N3-C4 7°; C2-N3-C4-C5 81°; O1-C2-C13-C14 3° | 4.23 |
| 3 | O1-C2-N3-C4 5°; C2-N3-C4-C5 106°; O1-C2-C13-C14 0° | 4.56 |
| 4 | O1-C2-N3-C4 2°; C2-N3-C4-C5 79°; O1-C2-C13-C14 1° | 6.75 |
| 5 | O1-C2-N3-C4 -4°; C2-N3-C4-C5 155°; O1-C2-C13-C14 -1° | 9.95 |

### O=C(N[C@H]1CNc2n[nH]nc2C1)N[C@H]1C[C@H]2CCCC[C@H]21

| conformer | shape | energy above the lowest (kJ/mol) |
| --- | --- | --- |
| 1 | O1-C2-N3-C4 -8°; C2-N3-C4-C5 164°; O1-C2-N13-C14 166°; C2-N13-C14-C15 77° | 0.00 |
| 2 | O1-C2-N3-C4 17°; C2-N3-C4-C5 69°; O1-C2-N13-C14 -169°; C2-N13-C14-C15 68° | 0.26 |
| 3 | O1-C2-N3-C4 14°; C2-N3-C4-C5 72°; O1-C2-N13-C14 3°; C2-N13-C14-C15 132° | 0.56 |
| 4 | O1-C2-N3-C4 9°; C2-N3-C4-C5 70°; O1-C2-N13-C14 6°; C2-N13-C14-C15 155° | 6.91 |
| 5 | O1-C2-N3-C4 -9°; C2-N3-C4-C5 80°; O1-C2-N13-C14 -12°; C2-N13-C14-C15 -174° | 14.40 |

### O=C(N[C@H]1CNc2n[nH]nc2C1)N[C@H]1C[C@H]2CCCC[C@@H]21

| conformer | shape | energy above the lowest (kJ/mol) |
| --- | --- | --- |
| 1 | O1-C2-N3-C4 16°; C2-N3-C4-C5 74°; O1-C2-N13-C14 -6°; C2-N13-C14-C15 157°; C15 on C16 equatorial; C14 on C21 equatorial | 0.00 |
| 2 | O1-C2-N3-C4 12°; C2-N3-C4-C5 71°; O1-C2-N13-C14 6°; C2-N13-C14-C15 129°; C15 on C16 equatorial; C14 on C21 equatorial | 5.65 |
| 3 | O1-C2-N3-C4 9°; C2-N3-C4-C5 69°; O1-C2-N13-C14 7°; C2-N13-C14-C15 166°; C15 on C16 equatorial; C14 on C21 equatorial | 6.63 |
| 4 | O1-C2-N3-C4 -14°; C2-N3-C4-C5 156°; O1-C2-N13-C14 -170°; C2-N13-C14-C15 174°; C15 on C16 equatorial; C14 on C21 equatorial | 7.01 |
| 5 | O1-C2-N3-C4 -6°; C2-N3-C4-C5 -59°; O1-C2-N13-C14 -9°; C2-N13-C14-C15 -179°; C15 on C16 equatorial; C14 on C21 equatorial | 9.43 |

### O=C(N[C@H]1CNc2n[nH]nc2C1)N[C@H]1C[C@@H]2CCCC[C@@H]21

| conformer | shape | energy above the lowest (kJ/mol) |
| --- | --- | --- |
| 1 | O1-C2-N3-C4 -10°; C2-N3-C4-C5 82°; O1-C2-N13-C14 -10°; C2-N13-C14-C15 167° | 0.00 |
| 2 | O1-C2-N3-C4 -19°; C2-N3-C4-C5 173°; O1-C2-N13-C14 180°; C2-N13-C14-C15 -171° | 0.25 |
| 3 | O1-C2-N3-C4 -9°; C2-N3-C4-C5 81°; O1-C2-N13-C14 171°; C2-N13-C14-C15 173°; C15 on C16 axial; C14 on C21 axial | 3.02 |
| 4 | O1-C2-N3-C4 9°; C2-N3-C4-C5 72°; O1-C2-N13-C14 10°; C2-N13-C14-C15 -175° | 7.93 |
| 5 | O1-C2-N3-C4 9°; C2-N3-C4-C5 163°; O1-C2-N13-C14 7°; C2-N13-C14-C15 -58° | 12.80 |